**Enthalpies of isomers, calculated (gas phase, 298.15 K)**

C11H21NO (±0.01 eV)

{"isomer": "NC[C@]12CCC[C@@H]1C[C@H](CO)CC2", "delta_h_relative_to_the_lowest_isomer_listed_ev": 0.114}
{"isomer": "NC[C@]12CCC[C@@H]1C[C@@H](CO)CC2", "delta_h_relative_to_the_lowest_isomer_listed_ev": 0.187}
{"isomer": "NC[C@]12CCC[C@H]1C[C@H](CO)CC2", "delta_h_relative_to_the_lowest_isomer_listed_ev": 0.000}
{"isomer": "NC[C@]12CCC[C@H]1C[C@@H](CO)CC2", "delta_h_relative_to_the_lowest_isomer_listed_ev": 0.030}

C5H8N2 (±0.007 eV)

{"isomer": "C#CC[C@H]1N[C@@H]1N", "delta_h_relative_to_the_lowest_isomer_listed_ev": 0.000}
{"isomer": "C#CC[C@H]1N[C@H]1N", "delta_h_relative_to_the_lowest_isomer_listed_ev": 0.061}

C5H11F2NO2 (±0.009 eV)

{"isomer": "NC[C@H](O)[C@H](O)CC(F)F", "delta_h_relative_to_the_lowest_isomer_listed_ev": 0.039}
{"isomer": "NC[C@H](O)[C@@H](O)CC(F)F", "delta_h_relative_to_the_lowest_isomer_listed_ev": 0.000}

C6H8ClF3O2 (±0.02 eV)

{"isomer": "COC(=O)[C@H](Cl)CCC(F)(F)F", "delta_h_relative_to_the_lowest_isomer_listed_ev": 0.641}
{"isomer": "CC(=O)OCC[C@H](Cl)C(F)(F)F", "delta_h_relative_to_the_lowest_isomer_listed_ev": 0.539}
{"isomer": "O=C(C[C@H](O)CCl)CC(F)(F)F", "delta_h_relative_to_the_lowest_isomer_listed_ev": 0.936}
{"isomer": "O=C(O)C[C@H](Cl)CCC(F)(F)F", "delta_h_relative_to_the_lowest_isomer_listed_ev": 0.000}

C8H15NOS (±0.009 eV)

{"isomer": "C/N=C(/CC1CCC1)[S@](C)=O", "delta_h_relative_to_the_lowest_isomer_listed_ev": 0.051}
{"isomer": "C/N=C(\\CC1CCC1)[S@](C)=O", "delta_h_relative_to_the_lowest_isomer_listed_ev": 0.000}

C3H2N4 (±0.007 eV)

{"isomer": "N#C/C=C/N=[N+]=[N-]", "delta_h_relative_to_the_lowest_isomer_listed_ev": 0.000}
{"isomer": "N#C/C=C\\N=[N+]=[N-]", "delta_h_relative_to_the_lowest_isomer_listed_ev": 0.026}

C12H12ClN3O4S2 (±0.014 eV)

{"isomer": "C#CN([C@]12C[C@H](C(=O)O)CC[C@@]1(Cl)C2)S(=O)(=O)c1csnn1", "delta_h_relative_to_the_lowest_isomer_listed_ev": 0.038}
{"isomer": "C#CN([C@]12C[C@@H](C(=O)O)CC[C@]1(Cl)C2)S(=O)(=O)c1csnn1", "delta_h_relative_to_the_lowest_isomer_listed_ev": 1.597}
{"isomer": "C#CN([C@]12C[C@@H](C(=O)O)CC[C@@]1(Cl)C2)S(=O)(=O)c1csnn1", "delta_h_relative_to_the_lowest_isomer_listed_ev": 0.000}

C11H16 (±0.009 eV)

{"isomer": "C#C[C@H]1CCC[C@H](C2CC2)C1", "delta_h_relative_to_the_lowest_isomer_listed_ev": 0.006}
{"isomer": "C#C[C@H]1CCC[C@@H](C2CC2)C1", "delta_h_relative_to_the_lowest_isomer_listed_ev": 0.000}